## Reaction enthalpies from bond strengths, calculated (gas phase, 298.15 K, bond dissociation enthalpies in kcal/mol, ±0.5 kcal/mol)

NCc1ccc(-c2ccccc2)cc1 + chloromethane, CCl -> methane, C + NCc1ccc(-c2ccc(Cl)cc2)cc1
Broken: H-C in NCc1ccc(-c2ccccc2)cc1 112.9, C-Cl in chloromethane, CCl 83.6
Formed: H-C in methane, C 104.7, C-Cl in NCc1ccc(-c2ccc(Cl)cc2)cc1 97.2
ΔH = 196.5 - 201.9 = -5.4 kcal/mol

NCc1ccc(C(N)=O)cc1 + ammonia, N -> hydrazine, NN + Cc1ccc(C(N)=O)cc1
Broken: N-C in NCc1ccc(C(N)=O)cc1 72.7, N-H in ammonia, N 107.2
Formed: N-N in hydrazine, NN 65.4, C-H in Cc1ccc(C(N)=O)cc1 89.2
ΔH = 179.9 - 154.6 = 25.3 kcal/mol

NCc1ccc(F)cc1 + hydrogen, [H][H] -> methylamine, CN + fluorobenzene, Fc1ccccc1
Broken: C-C in NCc1ccc(F)cc1 96.0, H-H in hydrogen, [H][H] 104.1
Formed: C-H in methylamine, CN 92.7, C-H in fluorobenzene, Fc1ccccc1 113.7
ΔH = 200.1 - 206.4 = -6.3 kcal/mol